# Calculated conformers (gas phase, atoms numbered as in the SMILES, hydrogens last, machine-learned potential, ±0.004 eV)

## NC/C=N/OC(=O)CC1CCC1

{"conformer": "1", "shape": "H13-N1-C2-C3 -59°; N1-C2-C3-N4 -1°; C3-N4-O5-C6 175°; N4-O5-C6-O7 -4°; O5-C6-C8-C9 165°", "energy_above_the_lowest_ev": 0.000}
{"conformer": "2", "shape": "H13-N1-C2-C3 -170°; N1-C2-C3-N4 -121°; C3-N4-O5-C6 -172°; N4-O5-C6-O7 2°; O5-C6-C8-C9 177°", "energy_above_the_lowest_ev": 0.018}
{"conformer": "3", "shape": "H13-N1-C2-C3 -170°; N1-C2-C3-N4 -121°; C3-N4-O5-C6 -167°; N4-O5-C6-O7 6°; O5-C6-C8-C9 -158°", "energy_above_the_lowest_ev": 0.019}
{"conformer": "4", "shape": "H13-N1-C2-C3 -56°; N1-C2-C3-N4 1°; C3-N4-O5-C6 -179°; N4-O5-C6-O7 -1°; O5-C6-C8-C9 -76°", "energy_above_the_lowest_ev": 0.021}
{"conformer": "5", "shape": "H13-N1-C2-C3 -58°; N1-C2-C3-N4 0°; C3-N4-O5-C6 179°; N4-O5-C6-O7 0°; O5-C6-C8-C9 -177°", "energy_above_the_lowest_ev": 0.033}

## N#CC/C(=C/c1ccc([N+](=O)[O-])cc1)C1CC1

{"conformer": "1", "shape": "C2-C3-C4-C5 -1°; C4-C5-C6-C7 38°; C8-C9-N10-O11 179°; C3-C4-C15-C16 -136°", "energy_above_the_lowest_ev": 0.000}
{"conformer": "2", "shape": "C2-C3-C4-C5 123°; C4-C5-C6-C7 39°; C8-C9-N10-O11 1°; C3-C4-C15-C16 -66°", "energy_above_the_lowest_ev": 0.019}
{"conformer": "3", "shape": "C2-C3-C4-C5 110°; C4-C5-C6-C7 -41°; C8-C9-N10-O11 0°; C3-C4-C15-C16 142°", "energy_above_the_lowest_ev": 0.043}

## C=CO[C@H](/C=C/c1ccc(C#N)cc1)CO

{"conformer": "1", "shape": "C1-C2-O3-C4 1°; C2-O3-C4-C5 -76°; O3-C4-C5-C6 140°; C5-C6-C7-C8 -11°; O3-C4-C15-O16 -59°", "energy_above_the_lowest_ev": 0.000}
{"conformer": "2", "shape": "C1-C2-O3-C4 170°; C2-O3-C4-C5 -79°; O3-C4-C5-C6 -9°; C5-C6-C7-C8 -16°; O3-C4-C15-O16 -63°", "energy_above_the_lowest_ev": 0.025}
{"conformer": "3", "shape": "C1-C2-O3-C4 -1°; C2-O3-C4-C5 -75°; O3-C4-C5-C6 133°; C5-C6-C7-C8 -11°; O3-C4-C15-O16 60°", "energy_above_the_lowest_ev": 0.026}
{"conformer": "4", "shape": "C1-C2-O3-C4 175°; C2-O3-C4-C5 -67°; O3-C4-C5-C6 119°; C5-C6-C7-C8 5°; O3-C4-C15-O16 61°", "energy_above_the_lowest_ev": 0.060}
{"conformer": "5", "shape": "C1-C2-O3-C4 -11°; C2-O3-C4-C5 -140°; O3-C4-C5-C6 0°; C5-C6-C7-C8 15°; O3-C4-C15-O16 -68°", "energy_above_the_lowest_ev": 0.092}